# Calculated reaction enthalpies from bond strengths (gas phase, 298.15 K, bond dissociation enthalpies in kJ/mol, from a machine-learned potential, ±2 kJ/mol)

CSC(CN)CC(=O)O + hydrogen, [H][H] → CSC(C)CC(=O)O + ammonia, N
Broken: C-N in CSC(CN)CC(=O)O 360.7, H-H in hydrogen, [H][H] 435.4
Formed: C-H in CSC(C)CC(=O)O 424.9, N-H in ammonia, N 448.6
ΔH = 796.1 - 873.5 = -77.4 kJ/mol

SCC=NCS + hydrogen bromide, Br → SCN=CCBr + hydrogen sulfide, S
Broken: C-S in SCC=NCS 265.6, Br-H in hydrogen bromide, Br 364.7
Formed: C-Br in SCN=CCBr 243.6, S-H in hydrogen sulfide, S 380.5
ΔH = 630.3 - 624.1 = 6.2 kJ/mol

COC(=S)CS(C)(=O)=O + ammonia, N → CON + CS(=O)(=O)CC=S
Broken: O-C in COC(=S)CS(C)(=O)=O 401.3, N-H in ammonia, N 448.6
Formed: O-N in CON 231.3, C-H in CS(=O)(=O)CC=S 386.7
ΔH = 849.9 - 618.0 = 231.9 kJ/mol